Reaction thermochemistry (computed, isolated molecules, 298.15 K, machine-learned potential, ±0.02 eV)

reaction	heat of reaction (eV)	Gibbs energy of reaction (eV)
N#CCNC(=S)NO + chlorine, ClCl ⇌ N#CC(Cl)NC(=S)NO + hydrogen chloride, Cl	-1.068	-1.032
N#CCNC(=S)NO + methane, C ⇌ acetonitrile, CC#N + CNC(=S)NO	-0.094	-0.147
N#CNC(N)=S + water, O ⇌ NC(=O)NC(N)=S	-1.522	-1.005
NC(=S)NC(=O)O + methanol, CO ⇌ COC(=O)NC(N)=S + water, O	-0.220	-0.175
NC(=S)NC(=O)O + methylamine, CN ⇌ CNC(=O)NC(N)=S + water, O	-0.273	-0.271
NC(=S)NC1CC1 + chlorine, ClCl ⇌ NC(=S)NC1(Cl)CC1 + hydrogen chloride, Cl	-1.288	-1.253
NC(=S)NC1CC1 + hydrogen, [H][H] ⇌ CCCNC(N)=S	-1.538	-1.209
NC(=S)NC1CCC1 + hydrogen, [H][H] ⇌ CCCCNC(N)=S	-1.424	-1.109
NC(=S)NC1CCC1 + chlorine, ClCl ⇌ NC(=S)NC1(Cl)CCC1 + hydrogen chloride, Cl	-1.439	-1.371
NC(=S)NC1CO1 + chlorine, ClCl ⇌ NC(=S)NC1OC1Cl + hydrogen chloride, Cl	-1.313	-1.290
NC(=S)NC1CO1 + water, O ⇌ NC(=S)NC(O)CO	-1.166	-0.681